Electron affinities of radicals, computed (gas phase, 298.15 K, from a machine-learned potential, ±0.03 eV):

| radical | anion | electron affinity (eV) |
| --- | --- | --- |
| N#Cc1ccc(C([O])CCCl)cc1 | N#Cc1ccc(C([O-])CCCl)cc1 | 3.031 |
| N#Cc1ccc(C([O])Cc2ccc(F)cc2)cc1 | N#Cc1ccc(C([O-])Cc2ccc(F)cc2)cc1 | 2.988 |
| N#Cc1ccc(C([O])Cc2ccncc2)cc1 | N#Cc1ccc(C([O-])Cc2ccncc2)cc1 | 3.095 |